## Enthalpies of homolysis, calculated (isolated molecules, 298.15 K, some bonds left out, from a machine-learned potential, ±2 kJ/mol)

### COC(=O)CNS(=O)(=O)CC(=O)O

| bond | radicals formed | enthalpy of homolysis (kJ/mol) |
| --- | --- | --- |
| C-O | [CH3] + [O]C(=O)CNS(=O)(=O)CC(=O)O | 378 |
| C-O | C[O] + O=[C]CNS(=O)(=O)CC(=O)O | 425 |
| C-C | CO[C]=O + [CH2]NS(=O)(=O)CC(=O)O | 373 |
| C-N | [CH2]C(=O)OC + [NH]S(=O)(=O)CC(=O)O | 370 |
| N-S | COC(=O)C[NH] + O=C(O)C[S](=O)=O | 326 |
| C-S | COC(=O)CN[S](=O)=O + [CH2]C(=O)O | 287 |
| C-C | [CH2]S(=O)(=O)NCC(=O)OC + O=[C]O | 388 |
| C-O | COC(=O)CNS(=O)(=O)C[C]=O + [OH] | 459 |
| C-H | [CH2]OC(=O)CNS(=O)(=O)CC(=O)O + [H] | 419 |
| C-H | COC(=O)[CH]NS(=O)(=O)CC(=O)O + [H] | 372 |
| N-H | COC(=O)C[N]S(=O)(=O)CC(=O)O + [H] | 451 |
| C-H | COC(=O)CNS(=O)(=O)[CH]C(=O)O + [H] | 412 |
| O-H | COC(=O)CNS(=O)(=O)CC([O])=O + [H] | 468 |

### COC(=O)CNS(=O)(=O)CC(=O)OC

| bond | radicals formed | enthalpy of homolysis (kJ/mol) |
| --- | --- | --- |
| C-O | [CH3] + COC(=O)CS(=O)(=O)NCC([O])=O | 380 |
| C-O | C[O] + COC(=O)CS(=O)(=O)NC[C]=O | 423 |
| C-C | CO[C]=O + [CH2]NS(=O)(=O)CC(=O)OC | 371 |
| C-N | [CH2]C(=O)OC + COC(=O)CS([NH])(=O)=O | 367 |
| N-S | COC(=O)C[NH] + COC(=O)C[S](=O)=O | 324 |
| C-S | COC(=O)CN[S](=O)=O + [CH2]C(=O)OC | 289 |
| C-C | [CH2]S(=O)(=O)NCC(=O)OC + CO[C]=O | 394 |
| C-O | COC(=O)CNS(=O)(=O)C[C]=O + C[O] | 424 |
| C-O | COC(=O)CNS(=O)(=O)CC([O])=O + [CH3] | 378 |
| C-H | [CH2]OC(=O)CNS(=O)(=O)CC(=O)OC + [H] | 419 |
| C-H | COC(=O)[CH]NS(=O)(=O)CC(=O)OC + [H] | 370 |
| N-H | COC(=O)C[N]S(=O)(=O)CC(=O)OC + [H] | 450 |
| C-H | COC(=O)[CH]S(=O)(=O)NCC(=O)OC + [H] | 413 |
| C-H | [CH2]OC(=O)CS(=O)(=O)NCC(=O)OC + [H] | 420 |

### COC(=O)CNS(=O)(=O)CC(C)(C)C

| bond | radicals formed | enthalpy of homolysis (kJ/mol) |
| --- | --- | --- |
| C-O | [CH3] + CC(C)(C)CS(=O)(=O)NCC([O])=O | 376 |
| C-O | C[O] + CC(C)(C)CS(=O)(=O)NC[C]=O | 424 |
| C-C | CO[C]=O + [CH2]NS(=O)(=O)CC(C)(C)C | 369 |
| C-N | [CH2]C(=O)OC + CC(C)(C)CS([NH])(=O)=O | 352 |
| N-S | COC(=O)C[NH] + CC(C)(C)C[S](=O)=O | 306 |
| C-S | COC(=O)CN[S](=O)=O + [CH2]C(C)(C)C | 309 |
| C-C | [CH2]S(=O)(=O)NCC(=O)OC + C[C](C)C | 368 |
| C-C | COC(=O)CNS(=O)(=O)C[C](C)C + [CH3] | 353 |
| C-H | [CH2]OC(=O)CNS(=O)(=O)CC(C)(C)C + [H] | 419 |
| C-H | COC(=O)[CH]NS(=O)(=O)CC(C)(C)C + [H] | 357 |
| N-H | COC(=O)C[N]S(=O)(=O)CC(C)(C)C + [H] | 434 |
| C-H | COC(=O)CNS(=O)(=O)[CH]C(C)(C)C + [H] | 413 |
| C-H | [CH2]C(C)(C)CS(=O)(=O)NCC(=O)OC + [H] | 430 |

### COC(=O)CNS(=O)(=O)CC(C)C

| bond | radicals formed | enthalpy of homolysis (kJ/mol) |
| --- | --- | --- |
| C-O | C[O] + CC(C)CS(=O)(=O)NC[C]=O | 423 |
| C-C | CO[C]=O + [CH2]NS(=O)(=O)CC(C)C | 370 |
| C-N | [CH2]C(=O)OC + CC(C)CS([NH])(=O)=O | 352 |
| N-S | COC(=O)C[NH] + CC(C)C[S](=O)=O | 307 |
| C-S | COC(=O)CN[S](=O)=O + [CH2]C(C)C | 312 |
| C-C | [CH2]S(=O)(=O)NCC(=O)OC + C[CH]C | 377 |
| C-C | C[CH]CS(=O)(=O)NCC(=O)OC + [CH3] | 364 |
| C-H | [CH2]OC(=O)CNS(=O)(=O)CC(C)C + [H] | 418 |
| C-H | COC(=O)[CH]NS(=O)(=O)CC(C)C + [H] | 358 |
| N-H | COC(=O)C[N]S(=O)(=O)CC(C)C + [H] | 431 |
| C-H | COC(=O)CNS(=O)(=O)[CH]C(C)C + [H] | 415 |
| C-H | COC(=O)CNS(=O)(=O)C[C](C)C + [H] | 397 |
| C-H | [CH2]C(C)CS(=O)(=O)NCC(=O)OC + [H] | 427 |

### COC(=O)CNS(=O)(=O)CC=O

| bond | radicals formed | enthalpy of homolysis (kJ/mol) |
| --- | --- | --- |
| C-O | [CH3] + [O]C(=O)CNS(=O)(=O)CC=O | 379 |
| C-O | C[O] + O=[C]CNS(=O)(=O)CC=O | 426 |
| C-C | CO[C]=O + [CH2]NS(=O)(=O)CC=O | 375 |
| C-N | [CH2]C(=O)OC + [NH]S(=O)(=O)CC=O | 363 |
| N-S | COC(=O)C[NH] + O=CC[S](=O)=O | 323 |
| C-S | COC(=O)CN[S](=O)=O + [CH2]C=O | 275 |
| C-C | [CH2]S(=O)(=O)NCC(=O)OC + [CH]=O | 351 |
| C-H | [CH2]OC(=O)CNS(=O)(=O)CC=O + [H] | 427 |
| C-H | COC(=O)[CH]NS(=O)(=O)CC=O + [H] | 368 |
| N-H | COC(=O)C[N]S(=O)(=O)CC=O + [H] | 442 |
| C-H | COC(=O)CNS(=O)(=O)[CH]C=O + [H] | 401 |
| C-H | COC(=O)CNS(=O)(=O)C[C]=O + [H] | 377 |

### COC(=O)CNS(=O)(=O)CCN

| bond | radicals formed | enthalpy of homolysis (kJ/mol) |
| --- | --- | --- |
| C-O | C[O] + NCCS(=O)(=O)NC[C]=O | 424 |
| C-C | CO[C]=O + [CH2]NS(=O)(=O)CCN | 376 |
| C-N | [CH2]C(=O)OC + [NH]S(=O)(=O)CCN | 366 |
| N-S | COC(=O)C[NH] + NCC[S](=O)=O | 323 |
| C-S | COC(=O)CN[S](=O)=O + [CH2]CN | 329 |
| C-C | [CH2]S(=O)(=O)NCC(=O)OC + [CH2]N | 370 |
| C-N | [CH2]CS(=O)(=O)NCC(=O)OC + [NH2] | 369 |
| C-H | [CH2]OC(=O)CNS(=O)(=O)CCN + [H] | 418 |
| C-H | COC(=O)[CH]NS(=O)(=O)CCN + [H] | 375 |
| N-H | COC(=O)C[N]S(=O)(=O)CCN + [H] | 450 |
| C-H | COC(=O)CNS(=O)(=O)[CH]CN + [H] | 424 |
| C-H | COC(=O)CNS(=O)(=O)C[CH]N + [H] | 379 |
| N-H | COC(=O)CNS(=O)(=O)CC[NH] + [H] | 431 |

### COC(=O)CNS(=O)(=O)CCc1ccccc1

| bond | radicals formed | enthalpy of homolysis (kJ/mol) |
| --- | --- | --- |
| C-O | [CH3] + [O]C(=O)CNS(=O)(=O)CCc1ccccc1 | 375 |
| C-O | C[O] + O=[C]CNS(=O)(=O)CCc1ccccc1 | 417 |
| C-C | CO[C]=O + [CH2]NS(=O)(=O)CCc1ccccc1 | 363 |
| C-N | [CH2]C(=O)OC + [NH]S(=O)(=O)CCc1ccccc1 | 354 |
| N-S | COC(=O)C[NH] + O=[S](=O)CCc1ccccc1 | 311 |
| C-S | COC(=O)CN[S](=O)=O + [CH2]Cc1ccccc1 | 318 |
| C-C | [CH2]S(=O)(=O)NCC(=O)OC + [CH2]c1ccccc1 | 337 |
| C-C | [CH2]CS(=O)(=O)NCC(=O)OC + [c]1ccccc1 | 428 |
| C-H | [CH2]OC(=O)CNS(=O)(=O)CCc1ccccc1 + [H] | 416 |
| C-H | COC(=O)[CH]NS(=O)(=O)CCc1ccccc1 + [H] | 357 |
| N-H | COC(=O)C[N]S(=O)(=O)CCc1ccccc1 + [H] | 438 |
| C-H | COC(=O)CNS(=O)(=O)[CH]Cc1ccccc1 + [H] | 415 |
| C-H | COC(=O)CNS(=O)(=O)C[CH]c1ccccc1 + [H] | 363 |
| C-H | COC(=O)CNS(=O)(=O)CCc1[c]cccc1 + [H] | 469 |
| C-H | COC(=O)CNS(=O)(=O)CCc1c[c]ccc1 + [H] | 466 |
| C-H | COC(=O)CNS(=O)(=O)CCc1cc[c]cc1 + [H] | 473 |

### COC(=O)CNS(=O)(=O)CN

| bond | radicals formed | enthalpy of homolysis (kJ/mol) |
| --- | --- | --- |
| C-O | [CH3] + NCS(=O)(=O)NCC([O])=O | 379 |
| C-O | C[O] + NCS(=O)(=O)NC[C]=O | 426 |
| C-C | CO[C]=O + [CH2]NS(=O)(=O)CN | 371 |
| C-N | [CH2]C(=O)OC + [NH]S(=O)(=O)CN | 352 |
| N-S | COC(=O)C[NH] + NC[S](=O)=O | 302 |
| C-S | COC(=O)CN[S](=O)=O + [CH2]N | 288 |
| C-N | [CH2]S(=O)(=O)NCC(=O)OC + [NH2] | 375 |
| C-H | [CH2]OC(=O)CNS(=O)(=O)CN + [H] | 417 |
| C-H | COC(=O)[CH]NS(=O)(=O)CN + [H] | 358 |
| N-H | COC(=O)C[N]S(=O)(=O)CN + [H] | 430 |
| C-H | COC(=O)CNS(=O)(=O)[CH]N + [H] | 383 |
| N-H | COC(=O)CNS(=O)(=O)C[NH] + [H] | 431 |